Calculated tautomeric equilibria (gas phase, 298.15 K, from a machine-learned potential, ±0.5 kcal/mol)

| tautomer A | tautomer B | ΔH (A to B) (kcal/mol) | ΔG (A to B) (kcal/mol) |
| --- | --- | --- | --- |
| C=CC1=C(O)OC(OC)C1 | C=CC1CC(OC)OC1=O | -18.1 | -17.5 |
| C=CC1CC(S(C)(=O)=O)=C(O)O1 | C=CC1CC(S(C)(=O)=O)C(=O)O1 | -15.2 | -15.6 |
| C=CC1CC(=S)C(O)O1 | C=CC1CC(S)C(=O)O1 | -24.3 | -24.2 |
| C=CC1CC(S)=C(O)O1 | C=CC1CC(S)C(=O)O1 | -20.0 | -19.7 |
| C=CC1C=C(S)C(O)O1 | C=CC1CC(S)C(=O)O1 | -22.5 | -22.3 |
| C=CC1CC(SC)=C(O)O1 | C=CC1CC(SC)C(=O)O1 | -20.4 | -20.0 |
| C=CC1CC([N+](=O)[O-])=C(O)O1 | C=CC1CC([N+](=O)[O-])C(=O)O1 | -9.7 | -10.2 |
| C=CC1CC(=[N+]([O-])O)C(=O)O1 | C=CC1CC([N+](=O)[O-])C(=O)O1 | -4.7 | -5.5 |
| C=CC1C=C([NH+]([O-])O)OC1=O | C=CC1CC([N+](=O)[O-])OC1=O | -39.1 | -38.2 |
| C=CC1=C(O)OC([N+](=O)[O-])C1 | C=CC1CC([N+](=O)[O-])OC1=O | -16.7 | -16.4 |
| C=CC1=C(O)OC(=[N+]([O-])O)C1 | C=CC1CC([N+](=O)[O-])OC1=O | -31.6 | -30.8 |
| C=Cc1cc([NH+]([O-])O)oc1O | C=CC1CC([N+](=O)[O-])OC1=O | -44.7 | -43.3 |
| C=CC1=C(O)OC(c2ccccc2)C1 | C=CC1CC(c2ccccc2)OC1=O | -17.7 | -17.3 |
| C=C(O)C1CC(Br)OC1=O | CC(=O)C1CC(Br)OC1=O | -11.2 | -12.2 |
| CC(O)=C1CC(Br)OC1=O | CC(=O)C1CC(Br)OC1=O | -0.3 | -1.0 |
| CC(=O)C1=C(O)OC(Br)C1 | CC(=O)C1CC(Br)OC1=O | -9.3 | -9.6 |
| C=C(O)C1=C(O)OC(Br)C1 | CC(=O)C1CC(Br)OC1=O | -27.5 | -28.1 |
| CC(O)=C1CC(C#N)=C(O)O1 | CC(=O)C1CC(C#N)C(=O)O1 | -22.0 | -21.8 |
| C=C(O)C1CC(C#N)=C(O)O1 | CC(=O)C1CC(C#N)C(=O)O1 | -24.8 | -25.0 |
| C=C(O)C1CC(C#N)C(=O)O1 | CC(=O)C1CC(C#N)C(=O)O1 | -10.3 | -10.8 |
| CC(O)=C1CC(C#N)C(=O)O1 | CC(=O)C1CC(C#N)C(=O)O1 | -7.8 | -7.8 |
| CC(=O)C1CC(=C(O)O)C(=O)O1 | CC(=O)C1CC(C(=O)O)C(=O)O1 | -8.5 | -9.0 |
| C=C(O)C1CC(=C(O)O)C(=O)O1 | CC(=O)C1CC(C(=O)O)C(=O)O1 | -19.2 | -20.0 |
| CC(=O)C1CC(C(=O)O)=C(O)O1 | CC(=O)C1CC(C(=O)O)C(=O)O1 | -8.4 | -8.8 |
| C=C(O)C1CC(C(=O)O)C(=O)O1 | CC(=O)C1CC(C(=O)O)C(=O)O1 | -9.4 | -10.0 |
| C=C(O)C1CC(=C(O)O)OC1=O | CC(=O)C1CC(C(=O)O)OC1=O | -35.3 | -34.8 |
| CC(=O)C1CC(=C(O)O)OC1=O | CC(=O)C1CC(C(=O)O)OC1=O | -24.7 | -23.1 |
| C=C(O)C1CC(C(=O)O)OC1=O | CC(=O)C1CC(C(=O)O)OC1=O | -11.2 | -11.7 |
| CC(=O)C1=C(O)OC(C(=O)O)C1 | CC(=O)C1CC(C(=O)O)OC1=O | -9.6 | -9.7 |
| CC(=O)C1=C(O)OC(C(C)(C)C)C1 | CC(=O)C1CC(C(C)(C)C)OC1=O | -8.3 | -8.5 |
| CC(O)=C1CC(C(C)(C)C)OC1=O | CC(=O)C1CC(C(C)(C)C)OC1=O | -0.3 | -1.0 |
| C=C(O)C1=C(O)OC(C(C)(C)C)C1 | CC(=O)C1CC(C(C)(C)C)OC1=O | -27.9 | -28.5 |
| C=C(O)C1CC(C(C)(C)C)OC1=O | CC(=O)C1CC(C(C)(C)C)OC1=O | -10.7 | -11.6 |